# Bond lengths and angles of NC(=O)[C@H]1C[C@@H](Cl)C[C@H]1NC(=O)Oc1ccc(C=O)cc1O (calculated, isolated molecules, atoms numbered as in the SMILES, hydrogens last)

bond	length (Å)
N1-C2	1.348
C2=O3	1.227
C2-C4	1.512
C4-C5	1.543
C5-C6	1.537
C6-Cl7	1.804
C6-C8	1.524
C8-C9	1.525
C9-N10	1.450
N10-C11	1.359
C11=O12	1.206
C11-O13	1.365
O13-C14	1.390
C14:C15	1.383
C15:C16	1.388
C16:C17	1.393
C17-C18	1.477
C18=O19	1.210
C17:C20	1.392
C20:C21	1.388
C21-O22	1.348
C9-C4	1.564
C21:C14	1.402

angle	value (degrees)
N1-C2-O3	122.3
N1-C2-C4	117.3
O3-C2-C4	120.4
C2-C4-C5	112.5
C2-C4-C9	111.4
C5-C4-C9	105.5
C4-C5-C6	106.7
C5-C6-Cl7	110.9
C5-C6-C8	105.3
Cl7-C6-C8	110.6
C6-C8-C9	105.4
C8-C9-N10	111.6
C8-C9-C4	102.0
N10-C9-C4	114.2